**Geometry (calculated, isolated molecules, Å, at the energy minimum)**

13
C4H5NO2S
H -0.94 2.11 2.20
H 0.01 0.36 -2.71
O 0.44 -1.53 -2.10
C -0.62 1.42 1.44
C 0.10 0.29 -0.58
C -0.40 0.08 1.55
O -0.57 -0.63 2.68
C 0.58 -0.14 -1.93
H 1.63 0.15 -2.04
H 0.43 -1.92 -1.21
N 0.00 -0.56 0.41
H -0.36 -1.54 2.47
S -0.30 1.91 -0.17
SMILES: OCc1nc(O)cs1

12
C4H5NOS
H -2.52 -0.15 1.23
H 1.60 -0.83 -1.64
H 0.98 -1.97 0.59
C 0.33 0.07 -0.19
N -0.58 -0.56 0.49
C -1.61 1.48 0.13
H -2.34 2.27 0.14
H 2.46 0.10 -0.41
O 1.84 -1.74 0.20
C -1.68 0.24 0.68
S -0.10 1.68 -0.65
C 1.63 -0.59 -0.57
SMILES: OCc1nccs1

19
C9H7NOS
C -0.66 0.59 -1.59
C 1.71 -0.79 -1.99
C 1.21 -0.64 -0.70
C -1.76 0.71 2.89
N 0.10 -0.29 1.93
H -1.59 1.13 -1.44
H -0.69 0.85 -3.71
H -2.46 1.04 3.64
C 0.02 0.05 -0.49
C -0.50 0.20 0.87
O -0.14 -0.42 4.25
H 1.42 -0.38 -4.07
H 2.64 -1.33 -2.14
C 1.03 -0.26 -3.07
C -0.61 -0.00 3.05
S -1.97 1.04 1.22
C -0.16 0.43 -2.87
H 0.68 -0.89 4.07
H 1.73 -1.05 0.15
SMILES: Oc1csc(-c2ccccc2)n1

10
C3H3NO2S
N -0.06 0.15 0.82
S -0.33 0.93 -1.62
H 0.50 -1.34 -2.14
H -0.83 2.26 1.53
H 0.69 -1.90 1.52
O -0.85 2.33 0.56
C 0.32 -0.88 0.00
O 0.74 -2.03 0.57
C -0.42 1.16 0.08
C 0.25 -0.67 -1.34
SMILES: Oc1csc(O)n1

9
C3H3NS2
H 1.27 -2.05 -1.10
H 1.12 2.45 -0.34
C 0.64 -1.33 -0.60
C -0.09 0.59 0.14
H -1.94 0.09 1.23
N 0.89 -0.06 -0.56
S -0.78 -1.83 0.22
S -0.02 2.33 0.35
C -1.09 -0.20 0.65
SMILES: Sc1cscn1